Conformers, computed (gas phase, atoms numbered as in the SMILES, hydrogens last, from a machine-learned potential, ±0.1 kcal/mol)

C#CC(=C)/C=C\CC#N

conformer,shape,energy above the lowest (kcal/mol)
1,C2-C3-C5-C6 8°; C5-C6-C7-C8 147°,0.00
2,C2-C3-C5-C6 14°; C5-C6-C7-C8 -105°,0.07
3,C2-C3-C5-C6 -135°; C5-C6-C7-C8 -102°,0.41
4,C2-C3-C5-C6 137°; C5-C6-C7-C8 -139°,1.01

C#CC(=C)/C=C\Cc1ccccc1

conformer,shape,energy above the lowest (kcal/mol)
1,C2-C3-C5-C6 -9°; C5-C6-C7-C8 112°; C6-C7-C8-C9 110°,0.00
2,C2-C3-C5-C6 15°; C5-C6-C7-C8 -112°; C6-C7-C8-C9 -121°,0.00
3,C2-C3-C5-C6 -140°; C5-C6-C7-C8 -106°; C6-C7-C8-C9 -157°,0.65
4,C2-C3-C5-C6 4°; C5-C6-C7-C8 168°; C6-C7-C8-C9 86°,1.04

C#CC(=C)/C=C\Cl

conformer,shape,energy above the lowest (kcal/mol)
1,C2-C3-C5-C6 0°,0.00
2,C2-C3-C5-C6 -148°,0.04

C#CC(=C)/C=C/N(C)C

conformer,shape,energy above the lowest (kcal/mol)
1,C2-C3-C5-C6 -1°; C5-C6-N7-C8 -9°,0.00
2,C2-C3-C5-C6 150°; C5-C6-N7-C8 7°,2.95
3,C2-C3-C5-C6 -147°; C5-C6-N7-C8 151°,3.73

C#CC(=C)/C=C\O

conformer,shape,energy above the lowest (kcal/mol)
1,C2-C3-C5-C6 0°; C5-C6-O7-H13 0°,0.00
2,C2-C3-C5-C6 -137°; C5-C6-O7-H13 4°,3.33
3,C2-C3-C5-C6 -179°; C5-C6-O7-H13 180°,4.73
4,C2-C3-C5-C6 0°; C5-C6-O7-H13 180°,5.70

C#CC(=C)/C=C\[SiH3]

conformer,shape,energy above the lowest (kcal/mol)
1,C2-C3-C5-C6 0°,0.00
2,C2-C3-C5-C6 -139°,1.35